**Calculated geometry and vibrations (isolated molecules, Å, at the energy minimum)**

N#CCc1cncc(NC(=O)N[C@H]2NC[C@@H](N)O2)n1, C10H13N7O2:

Harmonic vibrations (cm^-1): 17, 28, 34, 52, 56, 94, 106, 114, 148, 182, 204, 232, 246, 337, 348, 351, 381, 403, 438, 454, 464, 487, 537, 554, 594, 629, 633, 669, 683, 719, 760, 772, 795, 819, 834, 854, 874, 886, 932, 942, 961, 964, 985, 1010, 1020, 1033, 1052, 1074, 1110, 1137, 1162, 1173, 1222, 1227, 1236, 1250, 1282, 1293, 1328, 1332, 1351, 1355, 1381, 1396, 1427, 1451, 1464, 1465, 1494, 1513, 1524, 1559, 1610, 1638, 1673, 1788, 2306, 3060, 3061, 3096, 3103, 3132, 3140, 3164, 3211, 3509, 3514, 3548, 3598, 3627
Zero-point energy: 6.861 eV
Entropy at 298.15 K (vibrations below 60 cm^-1 counted as 60): 563.7 J/(mol K)
Rotational constants (GHz): 0.553, 0.231, 0.180

32
N#CCc1cncc(NC(=O)N[C@H]2NC[C@@H](N)O2)n1 C10H13N7O2
N 5.3222 1.5998 -1.4216
C 4.2258 1.2765 -1.2536
C 2.8388 0.8777 -1.0292
C 2.1483 1.6685 0.0538
C 2.7609 2.6560 0.7954
N 2.0880 3.3260 1.7508
C 0.8306 2.9994 1.9422
C 0.1970 1.9875 1.1830
N -1.1252 1.7054 1.4369
C -2.0209 0.8014 0.8371
O -3.1859 0.8209 1.1748
N -1.4884 -0.0429 -0.0746
C -2.3512 -0.9172 -0.8415
N -1.5694 -1.3990 -1.9573
C -0.8641 -2.5552 -1.3945
C -1.7213 -3.0392 -0.2090
N -0.9211 -3.2191 0.9643
O -2.7533 -2.0431 -0.0965
N 0.8623 1.3293 0.2457
H 2.8158 -0.1812 -0.7691
H 2.2833 0.9878 -1.9608
H 3.7947 2.9252 0.6369
H 0.2812 3.5332 2.7085
H -1.5927 2.2795 2.1186
H -0.5573 0.1575 -0.4155
H -3.2502 -0.3873 -1.1429
H -2.2134 -1.7128 -2.6706
H 0.1163 -2.2542 -1.0240
H -0.7172 -3.3236 -2.1475
H -2.2336 -3.9766 -0.4154
H -0.5093 -2.3370 1.2422
H -1.4907 -3.5432 1.7335

N[C@H]1CC[C@@H](Cl)C[C@H]1O, C6H12ClNO:

Harmonic vibrations (cm^-1): 99, 168, 216, 244, 252, 282, 329, 396, 404, 420, 464, 546, 584, 662, 777, 793, 836, 890, 915, 936, 972, 1013, 1056, 1090, 1101, 1112, 1146, 1186, 1197, 1224, 1250, 1289, 1294, 1326, 1346, 1366, 1378, 1386, 1398, 1433, 1452, 1489, 1496, 1509, 1660, 3028, 3039, 3040, 3049, 3070, 3075, 3082, 3102, 3115, 3515, 3602, 3727
Zero-point energy: 5.011 eV
Entropy at 298.15 K (vibrations below 60 cm^-1 counted as 60): 383.9 J/(mol K)
Rotational constants (GHz): 2.289, 0.896, 0.743

21
N[C@H]1CC[C@@H](Cl)C[C@H]1O C6H12ClNO
N -1.4882 0.3097 1.3361
C -0.2572 0.9125 0.8169
C 1.0252 0.1343 1.1125
C 1.0786 -1.1994 0.3690
C 0.9092 -0.9682 -1.1207
Cl 0.9466 -2.5394 -1.9881
C -0.3828 -0.2349 -1.4266
C -0.4260 1.1044 -0.6915
O -1.6225 1.7956 -0.9684
H -1.5772 0.4781 2.3279
H -1.4952 -0.6931 1.2040
H -0.1891 1.9055 1.2631
H 1.1161 -0.0322 2.1868
H 1.8813 0.7452 0.8123
H 0.2842 -1.8685 0.7093
H 2.0213 -1.7091 0.5635
H 1.7600 -0.4095 -1.5104
H -1.2314 -0.8496 -1.1162
H -0.4856 -0.0615 -2.4964
H 0.3921 1.7332 -1.0519
H -2.2597 1.4469 -0.3311

N[C@H]1CC[C@@H](Cl)C[C@@H]1O, C6H12ClNO:

Harmonic vibrations (cm^-1): 96, 131, 216, 260, 284, 303, 342, 368, 404, 468, 493, 527, 545, 616, 737, 797, 851, 894, 901, 957, 966, 1050, 1059, 1095, 1114, 1122, 1136, 1172, 1191, 1240, 1258, 1295, 1305, 1336, 1341, 1369, 1378, 1389, 1401, 1429, 1460, 1480, 1490, 1498, 1656, 2980, 3024, 3026, 3035, 3039, 3082, 3099, 3109, 3112, 3492, 3585, 3756
Zero-point energy: 5.006 eV
Entropy at 298.15 K (vibrations below 60 cm^-1 counted as 60): 383.8 J/(mol K)
Rotational constants (GHz): 2.066, 1.008, 0.851

21
N[C@H]1CC[C@@H](Cl)C[C@@H]1O C6H12ClNO
N 0.9120 2.2351 0.2486
C 0.0604 1.0736 -0.0072
C 0.3501 0.3302 -1.3071
C -0.5657 -0.8787 -1.4635
C -0.4818 -1.8142 -0.2675
Cl 1.1279 -2.6350 -0.2518
C -0.7031 -1.0768 1.0419
C 0.1970 0.1351 1.1844
O -0.1565 0.7995 2.3802
H 0.6942 2.9891 -0.3883
H 1.8833 1.9909 0.0927
H -0.9739 1.4322 -0.0164
H 1.3930 0.0018 -1.3052
H 0.2267 1.0070 -2.1543
H -1.6044 -0.5402 -1.5313
H -0.3411 -1.4247 -2.3786
H -1.1947 -2.6279 -0.3690
H -0.5600 -1.7450 1.8894
H -1.7410 -0.7325 1.0640
H 1.2427 -0.1977 1.2339
H 0.2351 1.6781 2.3050

NS(=O)(=O)[C@H]1C[C@](Cl)(CCc2ccccc2)C[C@H]1OC(F)(F)F, C14H17ClF3NO3S:

Harmonic vibrations (cm^-1): 12, 18, 23, 28, 43, 55, 76, 77, 98, 130, 144, 156, 194, 204, 234, 247, 268, 296, 322, 340, 360, 381, 396, 410, 417, 436, 463, 486, 504, 519, 531, 550, 574, 616, 623, 629, 631, 644, 708, 711, 745, 766, 780, 817, 828, 852, 859, 887, 913, 923, 933, 974, 979, 987, 1005, 1006, 1019, 1031, 1044, 1050, 1072, 1090, 1096, 1114, 1129, 1153, 1173, 1177, 1198, 1200, 1213, 1214, 1236, 1252, 1276, 1288, 1289, 1307, 1309, 1316, 1324, 1338, 1346, 1365, 1373, 1395, 1406, 1422, 1472, 1481, 1489, 1500, 1504, 1534, 1583, 1633, 1654, 3012, 3044, 3047, 3062, 3076, 3089, 3101, 3126, 3148, 3157, 3165, 3167, 3186, 3195, 3208, 3543, 3664
Zero-point energy: 8.361 eV
Entropy at 298.15 K (vibrations below 60 cm^-1 counted as 60): 652.2 J/(mol K)
Rotational constants (GHz): 0.378, 0.106, 0.095

40
NS(=O)(=O)[C@H]1C[C@](Cl)(CCc2ccccc2)C[C@H]1OC(F)(F)F C14H17ClF3NO3S
N 0.6684 -3.0765 3.6177
S -0.5001 -3.3794 2.5174
O -0.2821 -4.6388 1.8804
O -1.7347 -3.0768 3.1684
C -0.2570 -2.1465 1.2574
C -0.0595 -0.7130 1.7470
C 0.5952 0.0182 0.5500
Cl 2.0974 0.8481 1.1190
C -0.3335 1.0683 -0.0456
C 0.1965 1.7691 -1.2950
C -0.7847 2.7924 -1.7982
C -1.7053 2.4745 -2.7952
C -2.6399 3.4103 -3.2270
C -2.6655 4.6801 -2.6624
C -1.7509 5.0086 -1.6669
C -0.8188 4.0702 -1.2395
C 0.9697 -1.0888 -0.4585
C 0.9095 -2.4001 0.3114
O 2.0829 -2.5930 1.1294
C 3.0915 -3.2693 0.5607
F 3.5716 -2.6649 -0.5312
F 4.0666 -3.3641 1.4477
F 2.7385 -4.5014 0.1906
H 0.2962 -3.1132 4.5551
H 1.5044 -3.6235 3.4786
H -1.1758 -2.2376 0.6724
H -0.9972 -0.2457 2.0393
H 0.6105 -0.7123 2.6025
H -1.2771 0.5655 -0.2857
H -0.5577 1.8117 0.7216
H 1.1464 2.2489 -1.0579
H 0.3916 1.0356 -2.0798
H -1.6857 1.4883 -3.2425
H -3.3434 3.1490 -4.0051
H -3.3886 5.4098 -2.9974
H -1.7607 5.9960 -1.2271
H -0.1051 4.3315 -0.4680
H 1.9261 -0.9192 -0.9415
H 0.1998 -1.1311 -1.2332
H 0.7607 -3.2806 -0.3087